Conformers of O=C(Nc1ccccc1)[C@H](CO)c1ccc2ccccc2c1 (computed, gas phase, atoms numbered as in the SMILES, hydrogens last, ±0.004 eV)

conformer	shape	relative energy (eV)
1	O1-C2-N3-C4 0°; C2-N3-C4-C5 176°; O1-C2-C10-C11 -15°; C2-C10-C11-O12 65°; C10-C11-O12-H32 -62°; hydrogen bond O12-H···O1 2.02 Å	0.000
2	O1-C2-N3-C4 2°; C2-N3-C4-C5 172°; O1-C2-C10-C11 -14°; C2-C10-C11-O12 64°; C10-C11-O12-H32 -62°; hydrogen bond O12-H···O1 2.02 Å	0.023
3	O1-C2-N3-C4 2°; C2-N3-C4-C5 174°; O1-C2-C10-C11 -15°; C2-C10-C11-O12 -54°; C10-C11-O12-H32 69°; hydrogen bond O12-H···O1 2.11 Å	0.030
4	O1-C2-N3-C4 3°; C2-N3-C4-C5 169°; O1-C2-C10-C11 -17°; C2-C10-C11-O12 -56°; C10-C11-O12-H32 71°; hydrogen bond O12-H···O1 2.17 Å	0.061
5	O1-C2-N3-C4 -1°; C2-N3-C4-C5 -178°; O1-C2-C10-C11 -148°; C2-C10-C11-O12 -69°; C10-C11-O12-H32 -63°; hydrogen bond N3-H···O12 1.95 Å	0.109